Computed conformers of O=C(O)N(O)[C@@H]1C[C@@H](Br)CC[C@@H](B(O)O)C1 (gas phase, atoms numbered as in the SMILES, hydrogens last, machine-learned potential, ±0.4 kJ/mol)

conformer: shape | relative energy (kJ/mol)
- 1: O1-C2-O3-H17 -2°; O1-C2-N4-O5 -12°; C2-N4-O5-H18 9°; C2-N4-C6-C7 -162°; C11-C12-B13-O14 154°; hydrogen bond O5-H···O1 1.95 Å | 0.0
- 2: O1-C2-O3-H17 1°; O1-C2-N4-O5 158°; C2-N4-O5-H18 98°; C2-N4-C6-C7 -159°; C11-C12-B13-O14 -37° | 6.4
- 3: O1-C2-O3-H17 0°; O1-C2-N4-O5 -159°; C2-N4-O5-H18 -99°; C2-N4-C6-C7 -71°; C11-C12-B13-O14 -26° | 11.4
- 4: O1-C2-O3-H17 -1°; O1-C2-N4-O5 -11°; C2-N4-O5-H18 6°; C2-N4-C6-C7 -160°; C11-C12-B13-O14 142°; hydrogen bond O5-H···O1 1.94 Å | 13.7
- 5: O1-C2-O3-H17 0°; O1-C2-N4-O5 158°; C2-N4-O5-H18 97°; C2-N4-C6-C7 -161°; C11-C12-B13-O14 31° | 18.7